# Tautomers, calculated (isolated molecules, 298.15 K, ±0.3 to 0.7 kcal/mol)

tautomer A                     tautomer B                     ΔH (A to B) (kcal/mol)  ΔG (A to B) (kcal/mol)
CSC(C)C=O                      CSC(C)=CO                      4.7                     4.8
CC(C)(C)C1CC(c2ccccc2)C(=O)O1  CC(C)(C)C1CC(c2ccccc2)=C(O)O1  18.6                    18.4
O=C(CC(F)(F)F)NO               ON=C(O)CC(F)(F)F               1.0                     0.9
O=C(CC(F)(F)F)NO               O=NC(O)CC(F)(F)F               24.0                    23.9
O=C(CC(F)(F)F)NO               ONC(O)=CC(F)(F)F               18.8                    19.0
O=[N+]([O-])COO                [O-][N+](O)=COO                15.7                    15.5
O=CC1COOC1                     OC=C1COOC1                     8.4                     8.3
OCc1ccc(S)nc1                  OCc1ccc(=S)[nH]c1              1.4                     1.9
COC1CC(NC(C)=O)(N(C)C)OCO1     COC1CC(N=C(C)O)(N(C)C)OCO1     7.9                     8.3
COC1CC(NC(C)=O)(N(C)C)OCO1     C=C(O)NC1(N(C)C)CC(OC)OCO1     27.8                    28.2
Nc1nc(C(F)(F)F)cs1             N=c1[nH]c(C(F)(F)F)cs1         13.4                    13.0